Bond dissociation enthalpy by substituent, computed (isolated molecules, 298.15 K, ±0.6 kcal/mol)

| substituent | molecule | product | bond dissociation enthalpy (kcal/mol) |
| --- | --- | --- | --- |
| trimethylsilyl | C[Si](C)(C)C1CCC=C1C(F)(F)F | C[Si](C)(C)C1[CH]CC=C1C(F)(F)F + [H] | 94.4 |
| 4-methylphenyl | Cc1ccc(C2CCC=C2C(F)(F)F)cc1 | Cc1ccc(C2[CH]CC=C2C(F)(F)F)cc1 + [H] | 97.2 |
| 4-fluorophenyl | Fc1ccc(C2CCC=C2C(F)(F)F)cc1 | Fc1ccc(C2[CH]CC=C2C(F)(F)F)cc1 + [H] | 97.2 |
| methylsulfonyl | CS(=O)(=O)C1CCC=C1C(F)(F)F | CS(=O)(=O)C1[CH]CC=C1C(F)(F)F + [H] | 97.5 |
| 2-furyl | FC(F)(F)C1=CCCC1c1ccco1 | FC(F)(F)C1=CC[CH]C1c1ccco1 + [H] | 97.9 |